Vibrations (computed, gas phase, harmonic):

C=C[C@@H](OC/C=C\OC)C(=O)OC, C9H14O4

Frequencies (harmonic, cm-1): 25, 40, 64, 90, 97, 103, 144, 152, 167, 173, 200, 242, 274, 291, 341, 360, 376, 488, 562, 581, 644, 655, 687, 776, 803, 880, 938, 950, 951, 961, 986, 1011, 1024, 1066, 1089, 1124, 1152, 1184, 1186, 1187, 1220, 1223, 1286, 1296, 1310, 1322, 1332, 1366, 1389, 1434, 1443, 1478, 1490, 1496, 1499, 1506, 1509, 1518, 1693, 1708, 1780, 3018, 3026, 3064, 3073, 3103, 3129, 3145, 3146, 3160, 3162, 3180, 3181, 3207, 3259
Zero-point energy: 587 kJ/mol
Entropy at 298.15 K (vibrations below 60 cm^-1 counted as 60): 510.9 J/(mol K)
Rotational constants (GHz): 0.927, 0.676, 0.516

C=C[C@@H](OC/C=C/OC)OC(F)(F)F, C8H11F3O3

Frequencies (harmonic, cm-1): 11, 15, 46, 65, 77, 97, 142, 179, 196, 225, 244, 262, 320, 359, 377, 413, 437, 482, 520, 556, 615, 645, 653, 694, 767, 818, 893, 936, 952, 968, 971, 1003, 1018, 1021, 1033, 1112, 1158, 1166, 1185, 1205, 1213, 1258, 1274, 1276, 1304, 1314, 1322, 1373, 1385, 1416, 1424, 1455, 1478, 1503, 1516, 1522, 1700, 1714, 3025, 3029, 3079, 3091, 3094, 3162, 3164, 3177, 3194, 3205, 3259
Zero-point energy: 501 kJ/mol
Entropy at 298.15 K (vibrations below 60 cm^-1 counted as 60): 514.0 J/(mol K)
Rotational constants (GHz): 1.054, 0.316, 0.267

C=C[C@@H](OC/C=C/OC)P(C)C, C9H17O2P

Frequencies (harmonic, cm-1): 24, 48, 57, 73, 96, 129, 163, 170, 189, 204, 227, 243, 252, 265, 294, 314, 338, 347, 417, 470, 577, 636, 674, 692, 731, 788, 820, 838, 889, 911, 934, 942, 956, 970, 973, 1007, 1014, 1023, 1064, 1139, 1159, 1185, 1210, 1221, 1255, 1273, 1308, 1309, 1314, 1323, 1348, 1374, 1428, 1440, 1462, 1472, 1474, 1478, 1485, 1503, 1516, 1521, 1682, 1711, 2963, 2990, 3024, 3033, 3038, 3046, 3092, 3123, 3128, 3129, 3134, 3148, 3162, 3163, 3190, 3203, 3244
Zero-point energy: 647 kJ/mol
Entropy at 298.15 K (vibrations below 60 cm^-1 counted as 60): 522.5 J/(mol K)
Rotational constants (GHz): 1.323, 0.359, 0.322

C=C[C@@H](OC/C=C\OC)P(C)C, C9H17O2P

Frequencies (harmonic, cm-1): 23, 26, 31, 65, 76, 107, 154, 168, 172, 190, 197, 209, 234, 253, 303, 325, 343, 367, 399, 545, 597, 644, 666, 692, 731, 764, 784, 837, 890, 908, 928, 937, 942, 949, 973, 980, 1006, 1022, 1060, 1122, 1141, 1163, 1185, 1217, 1233, 1292, 1308, 1311, 1313, 1323, 1364, 1382, 1438, 1440, 1461, 1472, 1474, 1484, 1489, 1506, 1510, 1514, 1684, 1718, 2986, 3023, 3033, 3037, 3052, 3092, 3108, 3122, 3127, 3128, 3133, 3149, 3151, 3160, 3162, 3199, 3246
Zero-point energy: 646 kJ/mol
Entropy at 298.15 K (vibrations below 60 cm^-1 counted as 60): 529.1 J/(mol K)
Rotational constants (GHz): 1.152, 0.468, 0.418